## Torsional energies, computed (isolated molecules, the rest relaxed at each angle, atoms numbered as in the SMILES, hydrogens last, ±0.4 kJ/mol)

### C=C(C)[C@@H]1CSCS1

C1-C2-C4-C5 angle (degrees): relative energy (kJ/mol)
0: 4.7
60: 6.9
120: 6.7
180: 13.3
240: 0.2
300: 14.0

### CC[C@@H](C)Br

C1-C2-C3-C4 angle (degrees): relative energy (kJ/mol)
0: 24.6
60: 2.3
120: 16.2
180: 0.0
240: 24.2
300: 2.6

### Cc1ccc(/C=C/CBr)cc1

C6-C7-C8-Br9 angle (degrees): relative energy (kJ/mol)
0: 6.7
60: 11.0
120: 0.0
180: 14.8
240: 0.0
300: 11.0

### C[C@@H]([SiH3])C(=O)O

C1-C2-C4-O5 angle (degrees): relative energy (kJ/mol)
0: 1.2
60: 11.8
120: 5.5
180: 6.2
240: 7.9
300: 4.4